## Computed geometry of CO[C@H]1CCN(C(F)(F)F)C(=O)C1, C7H10F3NO2 (isolated molecules, Å, at the energy minimum)

23
CO[C@H]1CCN(C(F)(F)F)C(=O)C1
H -2.497 -0.058 -1.718
F -0.418 1.976 2.615
C 0.469 0.980 2.664
C -0.679 -0.506 1.186
H 0.156 -1.385 -2.065
F 0.204 0.247 3.732
H 1.079 1.618 0.035
C 0.102 -0.694 -1.217
C 1.414 0.653 0.415
C -1.701 0.341 -2.350
N 0.493 0.196 1.476
C -0.665 -1.339 -0.075
H 1.990 -1.257 -0.392
H -1.999 1.319 -2.713
H -0.198 -2.294 0.173
H -1.551 -0.330 -3.201
H 2.073 0.095 -1.527
H 2.397 0.776 0.856
H -1.703 -1.541 -0.323
O -1.626 -0.512 1.936
C 1.488 -0.346 -0.721
F 1.667 1.542 2.850
O -0.495 0.519 -1.635

Rotational constants (GHz): 1.453, 0.551, 0.499